Reaction energies, computed (gas phase, 298.15 K, ±0.7 kcal/mol):

| reaction | type | reaction enthalpy (kcal/mol) |
| --- | --- | --- |
| CC(C)C1CCCCC1C(N)=O + methane (C) = ethane (CC) + CCC1CCCCC1C(N)=O | exchange of groups with methane | 3.1 |
| CC(C)C1CCCCC1C=O + hydroxylamine (NO) = CC(C)C1CCCCC1C=NO + water (O) | oxime formation | -13.5 |
| CC(C)C1CCCCC1CO + chlorine (ClCl) = CC(CCl)C1CCCCC1CO + hydrogen chloride (Cl) | chlorination of a saturated carbon | -28.7 |
| CC(C)C1CCCCC1N(C)C + chlorine (ClCl) = CC(C)C1CCCCC1N(C)CCl + hydrogen chloride (Cl) | chlorination of a saturated carbon | -31.2 |